Calculated conformers of CN(c1ccc2ncccc2c1)c1c[nH]cn1 (isolated molecules, atoms numbered as in the SMILES, hydrogens last, ±0.4 kJ/mol)

{"conformer": "1", "shape": "C1-N2-C3-C4 166°; C1-N2-C13-C14 133°", "energy_above_the_lowest_kj_per_mol": 0.0}
{"conformer": "2", "shape": "C1-N2-C3-C4 -15°; C1-N2-C13-C14 145°", "energy_above_the_lowest_kj_per_mol": 6.2}
{"conformer": "3", "shape": "C1-N2-C3-C4 156°; C1-N2-C13-C14 -8°", "energy_above_the_lowest_kj_per_mol": 9.1}
{"conformer": "4", "shape": "C1-N2-C3-C4 -20°; C1-N2-C13-C14 1°", "energy_above_the_lowest_kj_per_mol": 11.5}